**Enthalpies of isomers (calculated, isolated molecules, 298.15 K)**

C12H18BrFO2S (±0.3 kcal/mol):

isomer,enthalpy above the lowest of these (kcal/mol)
COC(=O)[C@H]1[C@H]([C@H](Br)C2CCC2)CSC[C@@H]1F,0.0
COC(=O)[C@H]1[C@H]([C@@H](Br)C2CCC2)CSC[C@@H]1F,1.0
COC(=O)[C@H]1[C@H]([C@H](Br)C2CCC2)CSC[C@H]1F,4.4

C11H13NO3 (±0.2 kcal/mol):

isomer,enthalpy above the lowest of these (kcal/mol)
COC(=O)[C@H](O)/C=C/c1ccc(N)cc1,0.0
COC(=O)[C@H](O)/C=C\c1ccc(N)cc1,2.2

C7H13NO (±0.19 kcal/mol):

isomer,enthalpy above the lowest of these (kcal/mol)
N[C@H]1CCC=C[C@@H]1CO,0.0
N[C@H]1CCC=C[C@H]1CO,1.3

C10H14N2O2 (±0.6 kcal/mol):

isomer,enthalpy above the lowest of these (kcal/mol)
Cc1ccc([C@](N)(O)CC(N)=O)cc1,0.0
NC(=O)[C@](N)(O)CCc1ccccc1,2.1
CC(=O)[C@H]1CC[C@@H](C#N)C[C@@H]1C(N)=O,5.8
CC(=O)Oc1nccc(C(C)(C)C)n1,11.1
N[C@H](C(=O)NCCO)c1ccccc1,17.5
CC(=O)Oc1ccc(C(C)(C)C)nn1,37.2

C9H16N2S (±0.2 kcal/mol):

isomer,enthalpy above the lowest of these (kcal/mol)
C1C[C@]23NCC[C@H]2CCS[C@@H]3N1,0.0
C1C[C@]23NCC[C@@H]2CCS[C@@H]3N1,0.7
C1C[C@]23NCC[C@H]2CCS[C@H]3N1,2.0
C1C[C@]23NCC[C@@H]2CCS[C@H]3N1,24.7

C6H7F3O4S (±0.2 kcal/mol):

isomer,enthalpy above the lowest of these (kcal/mol)
CS(=O)(=O)[C@H]1C[C@H](C(F)(F)F)C(=O)O1,0.0
CS(=O)(=O)[C@H]1C[C@@H](C(F)(F)F)C(=O)O1,3.0

C8H10O2 (±0.2 kcal/mol):

isomer,enthalpy above the lowest of these (kcal/mol)
C#CC/C=C/[C@H](C=O)CO,0.0
C#CC/C=C\[C@H](C=O)CO,1.6

C16H18OS (±0.8 kcal/mol):

isomer,enthalpy above the lowest of these (kcal/mol)
COc1ccc(CSCc2ccc(C)cc2)cc1,0.0
COc1ccc([C@H]2CC[C@@H](c3cccs3)C2)cc1,5.8